Reaction enthalpies from bond strengths, calculated (isolated molecules, 298.15 K, bond dissociation enthalpies in kJ/mol, machine-learned potential, ±2 kJ/mol):

C#CCNC(=O)NCC(C)C + hydrogen sulfide, S -> C#CCNS + CC(C)CNC=O: ΔH 103.7 kJ/mol
  broken: N-C in C#CCNC(=O)NCC(C)C 391.9, S-H in hydrogen sulfide, S 380.5
  formed: N-S in C#CCNS 274.8, C-H in CC(C)CNC=O 393.9

C#CCNC(=O)NCC1CC1 + hydrogen chloride, Cl -> C#CCNC(=O)NCC1(Cl)CC1 + hydrogen, [H][H]: ΔH 51.5 kJ/mol
  broken: C-H in C#CCNC(=O)NCC1CC1 445.1, Cl-H in hydrogen chloride, Cl 431.1
  formed: C-Cl in C#CCNC(=O)NCC1(Cl)CC1 389.3, H-H in hydrogen, [H][H] 435.4